Bond dissociation enthalpies (calculated, gas phase, 298.15 K, some bonds left out, from a machine-learned potential, ±2 kJ/mol)

CS(=O)N1CCN=N1

| bond | radicals formed | bond dissociation enthalpy (kJ/mol) |
| --- | --- | --- |
| C-S | [CH3] + O=[S]N1CCN=N1 | 228 |
| N-S | C[S]=O + C1CN=N[N]1 | 181 |
| C-H | [CH2]S(=O)N1CCN=N1 + [H] | 435 |
| C-H | CS(=O)N1[CH]CN=N1 + [H] | 387 |
| C-H | CS(=O)N1C[CH]N=N1 + [H] | 346 |

O=C1CC(C2CC2)CN1Cl

| bond | radicals formed | bond dissociation enthalpy (kJ/mol) |
| --- | --- | --- |
| C-C | O=C1C[CH]CN1Cl + [CH]1CC1 | 410 |
| Cl-N | O=C1CC(C2CC2)C[N]1 + [Cl] | 268 |
| C-H | O=C1[CH]C(C2CC2)CN1Cl + [H] | 399 |
| C-H | O=C1C[C](C2CC2)CN1Cl + [H] | 400 |
| C-H | O=C1CC([C]2CC2)CN1Cl + [H] | 448 |
| C-H | O=C1CC(C2[CH]C2)CN1Cl + [H] | 457 |
| C-H | O=C1CC(C2CC2)[CH]N1Cl + [H] | 397 |

NCN1CCOC(Cl)C1

| bond | radicals formed | bond dissociation enthalpy (kJ/mol) |
| --- | --- | --- |
| C-N | [NH2] + [CH2]N1CCOC(Cl)C1 | 339 |
| C-N | [CH2]N + ClC1C[N]CCO1 | 324 |
| C-Cl | NCN1C[CH]OCC1 + [Cl] | 353 |
| N-H | [NH]CN1CCOC(Cl)C1 + [H] | 420 |
| C-H | N[CH]N1CCOC(Cl)C1 + [H] | 385 |
| C-H | NCN1[CH]COC(Cl)C1 + [H] | 390 |
| C-H | NCN1C[CH]OC(Cl)C1 + [H] | 414 |
| C-H | NCN1CCO[C](Cl)C1 + [H] | 405 |